## Bonds broken and formed, calculated (gas phase, 298.15 K, bond dissociation enthalpies in kJ/mol, ±2 kJ/mol)

CC(=O)OCC=CCN(C)C + methane (C) → CCN(C)C + C=CCOC(C)=O; broken C-C in CC(=O)OCC=CCN(C)C 390.9, C-H in methane (C) 438.0; formed C-C in CCN(C)C 339.8, C-H in C=CCOC(C)=O 465.6; ΔH 828.9 - 805.4 = 23.5 kJ/mol